# Computed reaction enthalpies from bond strengths (isolated molecules, 298.15 K, bond dissociation enthalpies in kJ/mol, machine-learned potential, ±2 kJ/mol)

CS(=O)c1ncccc1[SiH3] + chloromethane (CCl) -> methane (C) + CS(=O)c1nc(Cl)ccc1[SiH3]; broken H-C in CS(=O)c1ncccc1[SiH3] 453.8, C-Cl in chloromethane (CCl) 349.7; formed H-C in methane (C) 438.0, C-Cl in CS(=O)c1nc(Cl)ccc1[SiH3] 391.2; ΔH 803.5 - 829.2 = -25.7 kJ/mol